## Bond strengths of N#CCOC(=O)C(N)CN (computed, gas phase, 298.15 K, some bonds left out, ±0.02 eV)

bond  radicals formed              bond dissociation enthalpy (eV)
C-C   [C]#N + [CH2]OC(=O)C(N)CN    4.972
N-H   N#CCOC(=O)C([NH])CN + [H]    4.391
N-H   N#CCOC(=O)C(N)C[NH] + [H]    4.337
C-O   N#CC[O] + NCC(N)[C]=O        4.310
C-H   N#C[CH]OC(=O)C(N)CN + [H]    4.099
C-H   N#CCOC(=O)C(N)[CH]N + [H]    3.965
C-C   N#CCO[C]=O + N[CH]CN         3.811
C-N   [CH2]C(N)C(=O)OCC#N + [NH2]  3.811
C-N   N#CCOC(=O)[CH]CN + [NH2]     3.531
C-H   N#CCOC(=O)[C](N)CN + [H]     3.381